**Electron affinities of radicals, computed (isolated molecules, 298.15 K, from a machine-learned potential, ±1.9 kJ/mol)**

| radical | anion | electron affinity (kJ/mol) |
| --- | --- | --- |
| C[C]1CC(O)OC1=O | C[C-]1CC(O)OC1=O | 169 |